## Computed proton affinities (gas phase, 298.15 K, ±0.02 eV)

### C=CCC=CCC(N)=O

ion formed: atom | proton affinity (eV)
C=CCC=CCC(N)=[OH+]: O | 9.389

### C=CCC=CCCN

C=CCC=CCC[NH3+]: N | 9.833